Vibrations of O=C(N[C@@H]1CNc2ccccc21)c1ccccc1, C15H14N2O, calculated (isolated molecules, harmonic)

Harmonic vibrations (cm^-1): 28, 37, 46, 66, 121, 144, 184, 214, 239, 284, 328, 386, 404, 411, 440, 459, 463, 516, 552, 562, 580, 625, 633, 681, 702, 720, 753, 754, 765, 812, 834, 864, 867, 886, 893, 940, 948, 955, 989, 996, 1013, 1018, 1030, 1040, 1049, 1068, 1098, 1113, 1120, 1164, 1169, 1174, 1189, 1199, 1202, 1255, 1278, 1283, 1318, 1330, 1338, 1352, 1357, 1385, 1441, 1480, 1504, 1511, 1517, 1528, 1546, 1629, 1642, 1652, 1663, 1722, 3019, 3114, 3134, 3179, 3180, 3185, 3187, 3196, 3197, 3206, 3209, 3213, 3603, 3644
Zero-point energy: 686 kJ/mol
Entropy at 298.15 K (vibrations below 60 cm^-1 counted as 60): 505.2 J/(mol K)
Rotational constants (GHz): 0.957, 0.211, 0.191